Conformers (calculated, isolated molecules, atoms numbered as in the SMILES, hydrogens last, from a machine-learned potential, ±0.4 kJ/mol):

CP(C)[C@@](O)(Nc1nnon1)C(=O)Nc1ccnnc1

conformer	shape	ΔE (kJ/mol)
1	C1-P2-C4-O5 162°; P2-C4-O5-H27 -111°; P2-C4-N6-C7 -170°; C4-N6-C7-N8 156°; P2-C4-C12-O13 93°; hydrogen bond O5-H···O13 2.01 Å	0.00
2	C1-P2-C4-O5 54°; P2-C4-O5-H27 -125°; P2-C4-N6-C7 41°; C4-N6-C7-N8 -157°; P2-C4-C12-O13 122°; hydrogen bond O5-H···O13 1.88 Å; hydrogen bond N14-H···N11 2.03 Å	3.33
3	C1-P2-C4-O5 162°; P2-C4-O5-H27 -111°; P2-C4-N6-C7 -170°; C4-N6-C7-N8 157°; P2-C4-C12-O13 92°; hydrogen bond O5-H···O13 2.02 Å	5.45
4	C1-P2-C4-O5 -65°; P2-C4-O5-H27 176°; P2-C4-N6-C7 -179°; C4-N6-C7-N8 -162°; P2-C4-C12-O13 -91°; hydrogen bond O5-H···N11 2.05 Å	7.13

CO[C@@H](C)N=O

conformer	shape	ΔE (kJ/mol)
1	C1-O2-C3-C4 165°; O2-C3-N5-O6 -4°	0.00
2	C1-O2-C3-C4 -50°; O2-C3-N5-O6 153°	7.85
3	C1-O2-C3-C4 -45°; O2-C3-N5-O6 -4°	8.64
4	C1-O2-C3-C4 81°; O2-C3-N5-O6 161°	11.62
5	C1-O2-C3-C4 80°; O2-C3-N5-O6 -2°	12.54

C/N=C(\CCCO)c1ccc(F)cc1

conformer	shape	ΔE (kJ/mol)
1	N2-C3-C4-C5 112°; C3-C4-C5-C6 -64°; C4-C5-C6-O7 -64°; C5-C6-O7-H24 -177°; N2-C3-C8-C9 163°	0.00
2	N2-C3-C4-C5 98°; C3-C4-C5-C6 168°; C4-C5-C6-O7 -63°; C5-C6-O7-H24 178°; N2-C3-C8-C9 -179°	0.22
3	N2-C3-C4-C5 -74°; C3-C4-C5-C6 -68°; C4-C5-C6-O7 -66°; C5-C6-O7-H24 -179°; N2-C3-C8-C9 165°	0.54
4	N2-C3-C4-C5 94°; C3-C4-C5-C6 -178°; C4-C5-C6-O7 63°; C5-C6-O7-H24 -179°; N2-C3-C8-C9 -176°	2.15
5	N2-C3-C4-C5 94°; C3-C4-C5-C6 -177°; C4-C5-C6-O7 62°; C5-C6-O7-H24 71°; N2-C3-C8-C9 -176°	3.93